**Conformers of O=C(O)C[C@H]1C[C@@H]1/C=C\c1ccco1 (calculated, gas phase, atoms numbered as in the SMILES, hydrogens last, ±0.1 kcal/mol)**

| conformer | shape | relative energy (kcal/mol) |
| --- | --- | --- |
| 1 | O1-C2-O3-H15 -1°; O1-C2-C4-C5 99°; C2-C4-C5-C6 -146°; C6-C7-C8-C9 159°; C8-C9-C10-C11 25° | 0.00 |
| 2 | O1-C2-O3-H15 1°; O1-C2-C4-C5 12°; C2-C4-C5-C6 87°; C6-C7-C8-C9 147°; C8-C9-C10-C11 -180° | 0.29 |
| 3 | O1-C2-O3-H15 0°; O1-C2-C4-C5 8°; C2-C4-C5-C6 -151°; C6-C7-C8-C9 159°; C8-C9-C10-C11 34° | 0.62 |
| 4 | O1-C2-O3-H15 -1°; O1-C2-C4-C5 -42°; C2-C4-C5-C6 -153°; C6-C7-C8-C9 177°; C8-C9-C10-C11 -177° | 0.84 |